Bonds broken and formed (calculated, gas phase, 298.15 K, bond dissociation enthalpies in kJ/mol, from a machine-learned potential, ±2 kJ/mol)

COC(=O)c1cc(C=O)nc(C=O)c1 + O (water) → COC(=O)c1cc(C=O)nc(C(=O)O)c1 + [H][H] (hydrogen): ΔH -16.4 kJ/mol
  broken: C-H in COC(=O)c1cc(C=O)nc(C=O)c1 391.2, O-H in O (water) 496.4
  formed: C-O in COC(=O)c1cc(C=O)nc(C(=O)O)c1 468.6, H-H in [H][H] (hydrogen) 435.4

NC(O)C=CC(=O)Cc1ccccc1 + O (water) → OCc1ccccc1 (benzyl alcohol) + NC(O)C=CC=O: ΔH 79.1 kJ/mol
  broken: C-C in NC(O)C=CC(=O)Cc1ccccc1 304.0, O-H in O (water) 496.4
  formed: C-O in OCc1ccccc1 (benzyl alcohol) 340.2, C-H in NC(O)C=CC=O 381.1

CSCC=CC(=O)CN(C)C + C (methane) → CCSC + C=CC(=O)CN(C)C: ΔH 29.4 kJ/mol
  broken: C-C in CSCC=CC(=O)CN(C)C 397.0, C-H in C (methane) 438.0
  formed: C-C in CCSC 342.5, C-H in C=CC(=O)CN(C)C 463.1

O=C(Cl)n1nnc(Cl)n1 + Br (hydrogen bromide) → O=C(Cl)Br + Clc1nn[nH]n1: ΔH 1.0 kJ/mol
  broken: C-N in O=C(Cl)n1nnc(Cl)n1 348.1, Br-H in Br (hydrogen bromide) 364.7
  formed: C-Br in O=C(Cl)Br 258.2, N-H in Clc1nn[nH]n1 453.6

CC(C)CC(=O)CC(F)(F)F + O (water) → CC(C)C(O)C(=O)CC(F)(F)F + [H][H] (hydrogen): ΔH 75.4 kJ/mol
  broken: C-H in CC(C)CC(=O)CC(F)(F)F 381.8, O-H in O (water) 496.4
  formed: C-O in CC(C)C(O)C(=O)CC(F)(F)F 367.4, H-H in [H][H] (hydrogen) 435.4